Bonds broken and formed, computed (gas phase, 298.15 K, bond dissociation enthalpies in kJ/mol, from a machine-learned potential, ±3 kJ/mol)

CN(c1ccccc1)c1ccc(C(O)C=NO)cc1C#N + Cl → CN(c1ccccc1)c1ccc(C(O)(Cl)C=NO)cc1C#N + [H][H]; broken C-H in CN(c1ccccc1)c1ccc(C(O)C=NO)cc1C#N 294, Cl-H in Cl 431; formed C-Cl in CN(c1ccccc1)c1ccc(C(O)(Cl)C=NO)cc1C#N 238, H-H in [H][H] 435; ΔH 725 - 673 = 52 kJ/mol